Torsional energies (computed, gas phase, the rest relaxed at each angle, atoms numbered as in the SMILES, hydrogens last, from a machine-learned potential, ±0.4 kJ/mol)

**O=C1C[C@@H](CCl)CO1**

| C3-C4-C5-Cl6 angle (degrees) | relative energy (kJ/mol) |
| --- | --- |
| 0 | 26.0 |
| 60 | 5.6 |
| 120 | 25.7 |
| 180 | 0.0 |
| 240 | 19.3 |
| 300 | 2.2 |

**CSCN=C=S**

| S2-C3-N4-C5 angle (degrees) | relative energy (kJ/mol) |
| --- | --- |
| 0 | 0.1 |
| 60 | 0.2 |
| 120 | 3.9 |
| 180 | 7.0 |
| 240 | 3.9 |
| 300 | 0.2 |

**C[C@@H](C#N)C(C)(C)C**

| C1-C2-C5-C6 angle (degrees) | relative energy (kJ/mol) |
| --- | --- |
| 0 | 25.9 |
| 60 | 0.0 |
| 120 | 25.8 |
| 180 | 0.1 |
| 240 | 25.8 |
| 300 | 0.0 |

**C=C/C=N/CF**

| C3-N4-C5-F6 angle (degrees) | relative energy (kJ/mol) |
| --- | --- |
| 0 | 0.0 |
| 60 | 18.7 |
| 120 | 14.0 |
| 180 | 16.2 |
| 240 | 14.0 |
| 300 | 18.7 |